**Calculated acidities (gas phase, 298.15 K, machine-learned potential, ±1.8 kJ/mol)**

O=CCC=NCO:

| ion formed | atom | deprotonation enthalpy (kJ/mol) |
| --- | --- | --- |
| O=C[CH-]C=NCO | C | 1406 |
| O=CCC=NC[O-] | O | 1504 |

O=CCC=NCS:

| ion formed | atom | deprotonation enthalpy (kJ/mol) |
| --- | --- | --- |
| O=C[CH-]C=NCS | C | 1402 |
| O=CCC=NC[S-] | S | 1439 |